**Reaction enthalpies from bond strengths (calculated, isolated molecules, 298.15 K, bond dissociation enthalpies in kJ/mol, ±2 kJ/mol)**

C=CC=C([SiH3])C=O + OO (hydrogen peroxide) -> C=CC=C([SiH3])C(=O)O + O (water); broken C-H in C=CC=C([SiH3])C=O 377.6, O-O in OO (hydrogen peroxide) 209.5; formed C-O in C=CC=C([SiH3])C(=O)O 450.2, H-O in O (water) 496.4; ΔH 587.1 - 946.6 = -359.5 kJ/mol

Fc1ccc(-c2ccccc2)cn1 + Cl (hydrogen chloride) -> Clc1ccc(-c2ccccc2)cn1 + F (hydrogen fluoride); broken C-F in Fc1ccc(-c2ccccc2)cn1 529.1, Cl-H in Cl (hydrogen chloride) 431.1; formed C-Cl in Clc1ccc(-c2ccccc2)cn1 390.0, F-H in F (hydrogen fluoride) 570.3; ΔH 960.2 - 960.3 = -0.1 kJ/mol

O=C(CCC(F)(F)F)OO + S (hydrogen sulfide) -> FC(F)(F)CS + CC(=O)OO (peracetic acid); broken C-C in O=C(CCC(F)(F)F)OO 369.9, S-H in S (hydrogen sulfide) 380.5; formed C-S in FC(F)(F)CS 315.7, C-H in CC(=O)OO (peracetic acid) 414.1; ΔH 750.4 - 729.8 = 20.6 kJ/mol